**Conformers, calculated (isolated molecules, atoms numbered as in the SMILES, hydrogens last, ±0.004 eV)**

**O=C(NCc1ccccc1)OCF**

conformer: shape, ΔE (eV)
- 1: O1-C2-N3-C4 -10°; C2-N3-C4-C5 -90°; N3-C4-C5-C6 72°; O1-C2-O11-C12 8°; C2-O11-C12-F13 85°, 0.000
- 2: O1-C2-N3-C4 -9°; C2-N3-C4-C5 -90°; N3-C4-C5-C6 -104°; O1-C2-O11-C12 -8°; C2-O11-C12-F13 -85°, 0.004
- 3: O1-C2-N3-C4 6°; C2-N3-C4-C5 -171°; N3-C4-C5-C6 -97°; O1-C2-O11-C12 -9°; C2-O11-C12-F13 -86°, 0.034
- 4: O1-C2-N3-C4 -179°; C2-N3-C4-C5 -174°; N3-C4-C5-C6 -107°; O1-C2-O11-C12 -8°; C2-O11-C12-F13 -87°, 0.100

**O=C(NCc1ccccc1)OCc1ccccc1**

- 1: O1-C2-N3-C4 14°; C2-N3-C4-C5 92°; N3-C4-C5-C6 135°; O1-C2-O11-C12 -13°; C2-O11-C12-C13 -80°, 0.000
- 2: O1-C2-N3-C4 13°; C2-N3-C4-C5 92°; N3-C4-C5-C6 -51°; O1-C2-O11-C12 -11°; C2-O11-C12-C13 -82°, 0.000
- 3: O1-C2-N3-C4 -16°; C2-N3-C4-C5 -90°; N3-C4-C5-C6 -116°; O1-C2-O11-C12 11°; C2-O11-C12-C13 80°, 0.001
- 4: O1-C2-N3-C4 12°; C2-N3-C4-C5 89°; N3-C4-C5-C6 106°; O1-C2-O11-C12 6°; C2-O11-C12-C13 86°, 0.019
- 5: O1-C2-N3-C4 13°; C2-N3-C4-C5 85°; N3-C4-C5-C6 99°; O1-C2-O11-C12 0°; C2-O11-C12-C13 -177°, 0.053